Heats of reaction (calculated, isolated molecules, 298.15 K, ±1.8 to 4 kJ/mol)

reaction: type; heat of reaction (kJ/mol); ΔG (kJ/mol)
CC#CC(C)CC=O + C ⇌ C#CC(C)CC=O + CC: exchange of groups with methane; 28.2; 29.3
CC#CC(C)CC=O + [H][H] ⇌ CC=CC(C)CC=O: hydrogenation of the C#C bond to C=C; -161.4; -121.2
C=CCCN(C)C(=O)COC(F)(F)F + O ⇌ C=CCCNC + O=C(O)COC(F)(F)F: hydrolysis of the C(=O)-N bond; 30.4; 20.2
C=CCCN(C)C(=O)COC(F)(F)F + O ⇌ CC(O)CCN(C)C(=O)COC(F)(F)F: addition of water to the C=C bond; -51.2; 0.4
O=C1CC1CO ⇌ O=CC1CC1=O + [H][H]: loss of hydrogen from the alcohol; 65.8; 30.7
O=C1CC1CO + CN ⇌ CN=C1CC1CO + O: imine formation with methylamine; -26.7; -21.2
O=CCC(=O)OCCO + C#N ⇌ N#CC(O)CC(=O)OCCO: addition of hydrogen cyanide to the carbonyl group; -67.2; -17.6
O=CCC(=O)OCCO + C ⇌ CCO + COC(=O)CC=O: exchange of groups with methane; 29.9; 14.3
CS(=O)(=O)COC(=O)NCBr + O ⇌ CS(=O)(=O)CO + O=C(O)NCBr: hydrolysis of the C(=O)-O bond; -0.5; -9.9
CS(=O)(=O)COC(=O)NCBr + O ⇌ CS(=O)(=O)COC(=O)O + NCBr: hydrolysis of the C(=O)-N bond; 25.6; 16.7
CCNc1nc(CC(=O)O)ncc1C(N)=O + O[N+](=O)[O-] ⇌ CCNc1nc(CC(=O)O)nc([N+](=O)[O-])c1C(N)=O + O: nitration of the aromatic ring with nitric acid; -99.0; -92.9
CCNc1nc(CC(=O)O)ncc1C(N)=O + CN ⇌ CCNc1nc(CC(=O)NC)ncc1C(N)=O + O: condensation of the acid with methylamine; -31.6; -29.9